## Bond strengths, computed (gas phase, 298.15 K, from a machine-learned potential, ±2 kJ/mol)

### CC(C)CC(=O)CS(C)(=O)=O

bond: radicals formed; bond dissociation enthalpy (kJ/mol)
- C-C: methyl radical, [CH3] + C[CH]CC(=O)CS(C)(=O)=O; 372.0
- C-C: isopropyl radical, C[CH]C + [CH2]C(=O)CS(C)(=O)=O; 346.9
- C-C: [CH2]C(C)C + CS(=O)(=O)C[C]=O; 369.3
- C-C: CC(C)C[C]=O + [CH2]S(C)(=O)=O; 360.8
- C-S: [CH2]C(=O)CC(C)C + C[S](=O)=O; 276.2
- C-S: CC(C)CC(=O)C[S](=O)=O + methyl radical, [CH3]; 310.3
- C-H: [CH2]C(C)CC(=O)CS(C)(=O)=O + hydrogen atom, [H]; 427.7
- C-H: C[C](C)CC(=O)CS(C)(=O)=O + hydrogen atom, [H]; 404.9
- C-H: CC(C)[CH]C(=O)CS(C)(=O)=O + hydrogen atom, [H]; 382.7
- C-H: CC(C)CC(=O)[CH]S(C)(=O)=O + hydrogen atom, [H]; 416.6
- C-H: [CH2]S(=O)(=O)CC(=O)CC(C)C + hydrogen atom, [H]; 437.6

### FC(F)(F)c1cc(C2CC2)n[nH]1

- C-F: fluorine atom, [F] + F[C](F)c1cc(C2CC2)n[nH]1; 501.3
- C-C: F[C](F)F + [c]1cc(C2CC2)n[nH]1; 480.2
- C-C: FC(F)(F)c1c[c]n[nH]1 + [CH]1CC1; 500.8
- C-H: FC(F)(F)c1[c]c(C2CC2)n[nH]1 + hydrogen atom, [H]; 507.4
- C-H: FC(F)(F)c1cc([C]2CC2)n[nH]1 + hydrogen atom, [H]; 425.3
- C-H: FC(F)(F)c1cc(C2[CH]C2)n[nH]1 + hydrogen atom, [H]; 455.8
- N-H: FC(F)(F)C1=CC(C2CC2)=N[N]1 + hydrogen atom, [H]; 426.7

### OCCSSCc1ccccc1

- C-O: hydroxyl radical, [OH] + [CH2]CSSCc1ccccc1; 397.5
- C-C: [CH2]O + [CH2]SSCc1ccccc1; 350.9
- C-S: [CH2]CO + [S]SCc1ccccc1; 262.9
- S-S: OCC[S] + [S]Cc1ccccc1; 288.0
- C-S: OCCS[S] + benzyl radical, [CH2]c1ccccc1; 209.2
- C-C: [CH2]SSCCO + phenyl radical, [c]1ccccc1; 415.9
- O-H: [O]CCSSCc1ccccc1 + hydrogen atom, [H]; 447.9
- C-H: O[CH]CSSCc1ccccc1 + hydrogen atom, [H]; 394.2
- C-H: OC[CH]SSCc1ccccc1 + hydrogen atom, [H]; 399.5
- C-H: OCCSS[CH]c1ccccc1 + hydrogen atom, [H]; 363.3
- C-H: OCCSSCc1[c]cccc1 + hydrogen atom, [H]; 473.0
- C-H: OCCSSCc1c[c]ccc1 + hydrogen atom, [H]; 471.8
- C-H: OCCSSCc1cc[c]cc1 + hydrogen atom, [H]; 472.9